**Computed reaction enthalpies from bond strengths (isolated molecules, 298.15 K, bond dissociation enthalpies in kcal/mol, ±0.5 kcal/mol)**

C#Cc1cc(Br)no1 + [H][H] → Brc1ccon1 + C#C; broken C-C in C#Cc1cc(Br)no1 143.9, H-H in [H][H] 104.1; formed C-H in Brc1ccon1 118.7, C-H in C#C 133.2; ΔH 248.0 - 251.9 = -3.9 kcal/mol